Conformers (computed, isolated molecules, atoms numbered as in the SMILES, hydrogens last, machine-learned potential, ±0.004 eV)

CC#C[C@@H]1C=CCC[C@H]1c1ccc(C)cc1:

conformer	shape	ΔE (eV)
1	C8-C9-C10-C11 -124°	0.000
2	C8-C9-C10-C11 -77°	0.042
3	C8-C9-C10-C11 -79°	0.042
4	C8-C9-C10-C11 99°	0.043

CC#C[C@@H]1C=CCC[C@@H]1c1ccc(F)cc1:

conformer	shape	ΔE (eV)
1	C8-C9-C10-C11 -32°	0.000
2	C8-C9-C10-C11 88°	0.054
3	C8-C9-C10-C11 55°	0.092

CC#C[C@@H]1C=CCC[C@H]1c1ccc(F)cc1:

conformer	shape	ΔE (eV)
1	C8-C9-C10-C11 56°	0.000
2	C8-C9-C10-C11 -80°	0.046

CC#C[C@@H]1C=CCC[C@@H]1c1ccccc1:

conformer	shape	ΔE (eV)
1	C8-C9-C10-C11 150°	0.000
2	C8-C9-C10-C11 -93°	0.054
3	C8-C9-C10-C11 56°	0.091

CC#C[C@@H]1C=CCC[C@H]1c1ccccc1:

conformer	shape	ΔE (eV)
1	C8-C9-C10-C11 -124°	0.000
2	C8-C9-C10-C11 -79°	0.043
3	C8-C9-C10-C11 100°	0.044
4	C8-C9-C10-C11 -12°	0.150

CC#C[C@@H]1CCC=C[C@@H]1C(C)(C)C:

conformer	shape	ΔE (eV)
1	C8-C9-C10-C11 -48°	0.000
2	C8-C9-C10-C11 38°	0.137